# Conformers, computed (gas phase, atoms numbered as in the SMILES, hydrogens last, from a machine-learned potential, ±0.1 kcal/mol)

## CC(=O)CSCc1cccs1

conformer	shape	ΔE (kcal/mol)
1	C1-C2-C4-S5 84°; C2-C4-S5-C6 69°; C4-S5-C6-C7 62°; S5-C6-C7-C8 -105°	0.00
2	C1-C2-C4-S5 44°; C2-C4-S5-C6 71°; C4-S5-C6-C7 -74°; S5-C6-C7-C8 103°	1.29
3	C1-C2-C4-S5 169°; C2-C4-S5-C6 -55°; C4-S5-C6-C7 -44°; S5-C6-C7-C8 114°	1.29
4	C1-C2-C4-S5 87°; C2-C4-S5-C6 71°; C4-S5-C6-C7 64°; S5-C6-C7-C8 65°	1.40
5	C1-C2-C4-S5 176°; C2-C4-S5-C6 -60°; C4-S5-C6-C7 -50°; S5-C6-C7-C8 -67°	2.17

## CC(=O)NCSCC(C)(C)C

conformer	shape	ΔE (kcal/mol)
1	C1-C2-N4-C5 -177°; C2-N4-C5-S6 107°; N4-C5-S6-C7 -67°; C5-S6-C7-C8 -95°; S6-C7-C8-C9 58°	0.00
2	C1-C2-N4-C5 -178°; C2-N4-C5-S6 108°; N4-C5-S6-C7 -66°; C5-S6-C7-C8 -95°; S6-C7-C8-C9 58°	0.04
3	C1-C2-N4-C5 -174°; C2-N4-C5-S6 106°; N4-C5-S6-C7 -70°; C5-S6-C7-C8 175°; S6-C7-C8-C9 58°	1.15
4	C1-C2-N4-C5 177°; C2-N4-C5-S6 -107°; N4-C5-S6-C7 68°; C5-S6-C7-C8 -174°; S6-C7-C8-C9 -60°	1.17
5	C1-C2-N4-C5 -174°; C2-N4-C5-S6 85°; N4-C5-S6-C7 74°; C5-S6-C7-C8 97°; S6-C7-C8-C9 -180°	3.16

## CC(=O)NCSCC(N)=O

conformer	shape	ΔE (kcal/mol)
1	C1-C2-N4-C5 -175°; C2-N4-C5-S6 89°; N4-C5-S6-C7 75°; C5-S6-C7-C8 -74°; S6-C7-C8-N9 -88°; hydrogen bond N4-H···O10 2.05 Å	0.00
2	C1-C2-N4-C5 -171°; C2-N4-C5-S6 87°; N4-C5-S6-C7 79°; C5-S6-C7-C8 -72°; S6-C7-C8-N9 -91°; hydrogen bond N4-H···O10 2.07 Å	0.01
3	C1-C2-N4-C5 -178°; C2-N4-C5-S6 90°; N4-C5-S6-C7 49°; C5-S6-C7-C8 50°; S6-C7-C8-N9 79°; hydrogen bond N4-H···O10 2.20 Å	0.26
4	C1-C2-N4-C5 -174°; C2-N4-C5-S6 76°; N4-C5-S6-C7 -157°; C5-S6-C7-C8 70°; S6-C7-C8-N9 6°; hydrogen bond N9-H···O3 2.07 Å	0.86
5	C1-C2-N4-C5 179°; C2-N4-C5-S6 -105°; N4-C5-S6-C7 68°; C5-S6-C7-C8 -84°; S6-C7-C8-N9 135°; hydrogen bond N9-H···O3 2.30 Å	1.23

## CC(=O)NCSCC1CC1

conformer	shape	ΔE (kcal/mol)
1	C1-C2-N4-C5 -177°; C2-N4-C5-S6 114°; N4-C5-S6-C7 -73°; C5-S6-C7-C8 -82°; S6-C7-C8-C9 91°	0.00
2	C1-C2-N4-C5 -177°; C2-N4-C5-S6 115°; N4-C5-S6-C7 -72°; C5-S6-C7-C8 -82°; S6-C7-C8-C9 162°	0.05
3	C1-C2-N4-C5 -170°; C2-N4-C5-S6 105°; N4-C5-S6-C7 -64°; C5-S6-C7-C8 -66°; S6-C7-C8-C9 -77°	0.29
4	C1-C2-N4-C5 174°; C2-N4-C5-S6 -117°; N4-C5-S6-C7 85°; C5-S6-C7-C8 -60°; S6-C7-C8-C9 -72°	1.31

## CC(=O)NCSCCCl

conformer	shape	ΔE (kcal/mol)
1	C1-C2-N4-C5 -174°; C2-N4-C5-S6 102°; N4-C5-S6-C7 -60°; C5-S6-C7-C8 -71°; S6-C7-C8-Cl9 -176°	0.00
2	C1-C2-N4-C5 -176°; C2-N4-C5-S6 103°; N4-C5-S6-C7 -61°; C5-S6-C7-C8 -71°; S6-C7-C8-Cl9 -175°	0.19
3	C1-C2-N4-C5 176°; C2-N4-C5-S6 -101°; N4-C5-S6-C7 65°; C5-S6-C7-C8 68°; S6-C7-C8-Cl9 63°	0.90
4	C1-C2-N4-C5 -176°; C2-N4-C5-S6 116°; N4-C5-S6-C7 -87°; C5-S6-C7-C8 55°; S6-C7-C8-Cl9 57°	1.64
5	C1-C2-N4-C5 -177°; C2-N4-C5-S6 106°; N4-C5-S6-C7 -71°; C5-S6-C7-C8 161°; S6-C7-C8-Cl9 63°	2.72

## CC(=O)NCSCO

conformer	shape	ΔE (kcal/mol)
1	C1-C2-N4-C5 -175°; C2-N4-C5-S6 87°; N4-C5-S6-C7 -92°; C5-S6-C7-O8 79°; S6-C7-O8-H17 -74°; hydrogen bond O8-H···O3 1.83 Å	0.00
2	C1-C2-N4-C5 173°; C2-N4-C5-S6 -104°; N4-C5-S6-C7 -72°; C5-S6-C7-O8 67°; S6-C7-O8-H17 60°	3.01
3	C1-C2-N4-C5 175°; C2-N4-C5-S6 -102°; N4-C5-S6-C7 -73°; C5-S6-C7-O8 67°; S6-C7-O8-H17 60°	3.13
4	C1-C2-N4-C5 173°; C2-N4-C5-S6 -78°; N4-C5-S6-C7 102°; C5-S6-C7-O8 69°; S6-C7-O8-H17 55°	3.94
5	C1-C2-N4-C5 -170°; C2-N4-C5-S6 -165°; N4-C5-S6-C7 70°; C5-S6-C7-O8 -75°; S6-C7-O8-H17 61°	5.25